# Calculated geometry and vibrations (isolated molecules, Å, at the energy minimum)

## C#C/C=C\C=C/P(C)C, C8H11P

Vibrational wavenumbers, cm⁻¹: 24, 55, 95, 141, 176, 205, 217, 227, 266, 281, 319, 386, 528, 537, 620, 653, 686, 721, 724, 731, 742, 810, 834, 892, 917, 938, 969, 986, 1020, 1084, 1207, 1262, 1315, 1328, 1363, 1436, 1467, 1467, 1477, 1482, 1590, 1657, 2151, 3024, 3027, 3104, 3113, 3113, 3130, 3131, 3157, 3179, 3196, 3462
Zero-point energy: 422 kJ/mol
Entropy at 298.15 K (vibrations below 60 cm^-1 counted as 60): 438.0 J/(mol K)
Rotational constants (GHz): 3.870, 0.507, 0.507

20
C#C/C=C\C=C/P(C)C
H -1.8137 0.0882 3.4911
H -2.9164 -1.9121 1.7867
C -0.9119 0.0728 2.8794
C 0.7181 1.7060 -2.5135
H 0.1701 2.4649 -3.0554
C 0.2675 -0.4930 0.4420
H 1.8038 -0.1794 -0.9538
H -1.2593 -2.5426 1.7006
H -0.4015 1.0267 3.0009
P -1.3861 -0.1538 1.1172
C 2.0094 1.3760 -3.0136
H -0.8313 1.4496 -1.1288
C 3.1018 1.1111 -3.4575
H 4.0603 0.8735 -3.8469
C -1.9873 -1.8888 1.2176
H -2.1919 -2.2626 0.2158
C 0.8078 0.1087 -0.6351
H 0.8615 -1.2492 0.9514
C 0.1584 1.1323 -1.4285
H -0.2595 -0.7283 3.2304

## C=CCSc1nnsn1, C4H5N3S2

Vibrational wavenumbers, cm⁻¹: 41, 82, 106, 184, 224, 280, 354, 409, 462, 543, 602, 640, 718, 754, 816, 865, 881, 950, 956, 986, 1012, 1106, 1157, 1242, 1259, 1280, 1326, 1419, 1444, 1472, 1689, 3067, 3139, 3152, 3168, 3247
Zero-point energy: 245 kJ/mol
Entropy at 298.15 K (vibrations below 60 cm^-1 counted as 60): 394.8 J/(mol K)
Rotational constants (GHz): 2.274, 0.846, 0.678

14
C=CCSc1nnsn1
H 0.8270 -1.3584 -2.5189
C -0.1435 -0.0372 1.6998
C 0.1720 1.4422 -0.5755
C 0.2722 -0.6179 -1.9617
S 0.6410 1.4287 1.1837
H 0.4562 2.4451 -0.8950
H 1.9702 0.4830 -1.4014
H -0.8015 -0.7299 -1.9034
N 0.2099 -0.6303 2.8253
N -1.6296 -1.6582 1.5872
S -0.7793 -1.8995 2.9822
C 0.8911 0.3950 -1.3574
N -1.1791 -0.6021 0.9904
H -0.9067 1.3395 -0.6551

## COC(=O)C[SiH2]C1CCC1, C7H14O2Si

Vibrational wavenumbers, cm⁻¹: 31, 44, 73, 90, 119, 145, 158, 187, 278, 298, 308, 425, 507, 545, 593, 669, 718, 728, 753, 791, 830, 862, 886, 914, 928, 939, 954, 967, 1016, 1020, 1053, 1092, 1132, 1179, 1186, 1206, 1222, 1232, 1250, 1265, 1267, 1282, 1299, 1306, 1448, 1478, 1487, 1490, 1496, 1508, 1518, 1784, 2233, 2238, 3041, 3047, 3054, 3063, 3063, 3074, 3110, 3119, 3130, 3142, 3144, 3177
Zero-point energy: 524 kJ/mol
Entropy at 298.15 K (vibrations below 60 cm^-1 counted as 60): 456.3 J/(mol K)
Rotational constants (GHz): 1.668, 0.754, 0.612

24
COC(=O)C[SiH2]C1CCC1
H 0.3468 0.1622 2.3337
H 0.5679 2.8281 -1.9218
C 0.2287 2.7367 0.2336
H 2.1016 2.6879 -1.0413
H 0.8614 2.7345 1.1225
H 1.4479 0.4042 -0.2736
C -0.5054 1.3754 0.0542
H 1.3776 -2.2261 -1.3808
C 0.6841 0.9299 -0.8505
C 1.0905 -3.0140 -0.6886
Si -0.8999 0.3685 1.5654
C 1.0477 2.4178 -1.0344
H -0.3809 3.6373 0.2380
O 0.2830 -2.4793 0.3644
H 0.4389 0.3451 -1.7335
H 1.9636 -3.4331 -0.2019
C -1.6207 -1.3140 1.0898
H 0.5463 -3.7823 -1.2314
H -1.3940 1.5146 -0.5659
C -0.8686 -1.9152 -0.0500
H -1.5745 -1.9669 1.9607
O -1.1998 -1.8736 -1.2087
H -1.8858 1.0459 2.4361
H -2.6565 -1.1838 0.7839